**Calculated isomers of C10H12F3N4O3PS (isolated molecules, 298.15 K, machine-learned potential, ±1.3 kJ/mol)**

isomer	ΔH relative to the lowest isomer listed (kJ/mol)
CO[C@@H](CO)[P@@](CS)c1nc(OC(F)(F)F)cc2[nH]nnc12	0.0
CO[C@@H](CO)[P@](CS)c1nc(OC(F)(F)F)cc2[nH]nnc12	5.1